Computed conformers (isolated molecules, atoms numbered as in the SMILES, hydrogens last, from a machine-learned potential, ±0.1 kcal/mol)

CCO[C@@]1(CC)[C@@H](C(=O)OC)OC[C@@H]1C(C)(C)[C@H](F)N(C)C:

conformer	shape	relative energy (kcal/mol)
1	C1-C2-O3-C4 106°; C2-O3-C4-C5 -51°; O3-C4-C5-C6 174°; C4-C7-C8-O9 83°; C7-C8-O10-C11 176°	0.00
2	C1-C2-O3-C4 -167°; C2-O3-C4-C5 -42°; O3-C4-C5-C6 172°; C4-C7-C8-O9 82°; C7-C8-O10-C11 177°	1.12
3	C1-C2-O3-C4 106°; C2-O3-C4-C5 -51°; O3-C4-C5-C6 174°; C4-C7-C8-O9 83°; C7-C8-O10-C11 176°	1.71
4	C1-C2-O3-C4 170°; C2-O3-C4-C5 53°; O3-C4-C5-C6 54°; C4-C7-C8-O9 -89°; C7-C8-O10-C11 -177°	2.53
5	C1-C2-O3-C4 -87°; C2-O3-C4-C5 -31°; O3-C4-C5-C6 83°; C4-C7-C8-O9 -98°; C7-C8-O10-C11 179°	4.54

CCO[C@@]1(CC)[C@@H](C(=O)OC)OC[C@H]1C(C)(C)[C@H](F)N(C)C:

conformer	shape	relative energy (kcal/mol)
1	C1-C2-O3-C4 -165°; C2-O3-C4-C5 -42°; O3-C4-C5-C6 179°; C4-C7-C8-O9 -89°; C7-C8-O10-C11 -177°	0.00
2	C1-C2-O3-C4 -168°; C2-O3-C4-C5 -41°; O3-C4-C5-C6 179°; C4-C7-C8-O9 91°; C7-C8-O10-C11 178°	0.08
3	C1-C2-O3-C4 -167°; C2-O3-C4-C5 -43°; O3-C4-C5-C6 -61°; C4-C7-C8-O9 90°; C7-C8-O10-C11 179°	1.88
4	C1-C2-O3-C4 -165°; C2-O3-C4-C5 -45°; O3-C4-C5-C6 -61°; C4-C7-C8-O9 -88°; C7-C8-O10-C11 -179°	2.25
5	C1-C2-O3-C4 -167°; C2-O3-C4-C5 -43°; O3-C4-C5-C6 -61°; C4-C7-C8-O9 89°; C7-C8-O10-C11 179°	2.83

COC(=O)[C@@H]1O[C@@H]1C(F)(F)F:

conformer	shape	relative energy (kcal/mol)
1	C1-O2-C3-O4 -4°; O2-C3-C5-O6 -21°; O6-C7-C8-F9 -45°	0.00
2	C1-O2-C3-O4 1°; O2-C3-C5-O6 156°; O6-C7-C8-F9 76°	0.45
3	C1-O2-C3-O4 3°; O2-C3-C5-O6 -172°; O6-C7-C8-F9 118°	1.38
4	C1-O2-C3-O4 174°; O2-C3-C5-O6 -34°; O6-C7-C8-F9 -163°	6.93
5	C1-O2-C3-O4 178°; O2-C3-C5-O6 161°; O6-C7-C8-F9 -47°	8.36

16
COC(=O)[C@@H]1O[C@@H]1C(F)(F)F conformer 1, 0.00 kcal/mol
C 1.1588 -0.1409 -2.4569
O 0.0831 -0.3629 -1.5331
C 0.4662 -0.8530 -0.3625
O 1.5892 -1.1663 -0.0652
C -0.6791 -1.0564 0.5890
O -1.8924 -0.3417 0.3981
C -1.1204 -0.0414 1.5446
C -0.5177 1.3356 1.6080
F 0.0487 1.7088 0.4648
F -1.4512 2.2381 1.9143
F 0.4120 1.3722 2.5653
H 1.8445 0.5987 -2.0522
H 1.6951 -1.0678 -2.6387
H 0.6895 0.2214 -3.3629
H -0.7912 -2.0910 0.8915
H -1.5352 -0.3534 2.4957

16
COC(=O)[C@@H]1O[C@@H]1C(F)(F)F conformer 2, 0.45 kcal/mol
C -1.4044 -0.9912 2.0954
O -0.8420 -1.0020 0.7746
C 0.4421 -0.6324 0.7197
O 1.1177 -0.3230 1.6582
C 0.9249 -0.7330 -0.7022
O 2.0312 0.0745 -1.0649
C 0.7872 0.3396 -1.6857
C 0.1427 1.6594 -1.3609
F 0.7504 2.6491 -2.0167
F 0.1733 1.9479 -0.0650
F -1.1355 1.6389 -1.7531
H -2.4236 -1.3384 1.9778
H -1.3833 0.0174 2.4984
H -0.8414 -1.6524 2.7476
H 0.9453 -1.7478 -1.0845
H 0.7153 0.0934 -2.7385

16
COC(=O)[C@@H]1O[C@@H]1C(F)(F)F conformer 3, 1.38 kcal/mol
C 2.1454 0.4473 -1.7905
O 0.7600 0.1215 -1.6047
C 0.2039 0.6932 -0.5300
O 0.7546 1.4540 0.2130
C -1.2148 0.2181 -0.4064
O -2.0236 0.8533 0.5702
C -1.6757 -0.4946 0.7899
C -0.7601 -0.8067 1.9603
F -1.4076 -1.6022 2.8214
F 0.3244 -1.4775 1.5481
F -0.3623 0.2664 2.6143
H 2.4495 -0.0795 -2.6866
H 2.2645 1.5201 -1.9113
H 2.7215 0.1154 -0.9314
H -1.7027 -0.0124 -1.3448
H -2.4770 -1.2162 0.6885

16
COC(=O)[C@@H]1O[C@@H]1C(F)(F)F conformer 4, 6.93 kcal/mol
C 0.6445 2.2424 -0.1074
O 1.5895 1.1981 0.1670
C 1.3837 -0.0473 -0.2560
O 2.2192 -0.8967 -0.1154
C 0.1147 -0.4162 -0.9944
O -1.1456 0.1917 -0.7054
C -0.9628 -1.1703 -0.3594
C -0.9639 -1.4604 1.1173
F -0.4247 -2.6537 1.3538
F -0.2887 -0.5457 1.8083
F -2.2157 -1.4781 1.5820
H 1.1868 3.1634 0.0723
H 0.3104 2.2115 -1.1411
H -0.2084 2.1669 0.5587
H 0.2916 -0.6149 -2.0454
H -1.5308 -1.8906 -0.9347